Bonds broken and formed (calculated, gas phase, 298.15 K, bond dissociation enthalpies in kJ/mol, ±2 kJ/mol):

OCCC(F)(F)F + ClCl → OC(Cl)CC(F)(F)F + Cl: ΔH -129.3 kJ/mol
  broken: C-H in OCCC(F)(F)F 399.1, Cl-Cl in ClCl 242.0
  formed: C-Cl in OC(Cl)CC(F)(F)F 339.3, H-Cl in Cl 431.1